A distorted molecule, calculated positions (Å), displacements from the relaxed shape (Å), forces (eV/Å, ±0.009) and work on the way back, half of force times distance (eV). Atoms in the order of the SMILES, hydrogens last

C[C@@H](CN)C(=O)O

16
positions, displacements, forces, work
C -1.68 0.05 -0.96 -0.03 -0.09 -0.04 3.97 3.53 -5.11 0.12
C -0.42 -0.14 -0.34 -0.07 0.19 -0.05 2.18 -11.57 1.94 1.22
C 0.60 0.78 -0.09 -0.03 -0.05 0.03 2.90 5.60 -0.14 0.19
N 1.97 0.36 0.28 0.01 0.02 0.01 1.22 -2.56 -1.30 0.03
C -0.75 -1.05 1.02 -0.13 0.02 0.00 5.76 2.29 -2.11 0.35
O -1.79 -1.45 1.24 -0.08 0.02 -0.09 -5.04 -1.76 1.08 -0.14
O 0.33 -1.38 1.77 -0.12 -0.10 -0.03 2.26 2.33 -1.28 0.23
H -1.34 0.56 -1.93 0.12 -0.02 -0.03 -1.44 -0.75 0.62 0.09
H -2.01 0.77 -0.40 0.12 -0.11 -0.11 -3.01 4.82 2.91 0.61
H -2.42 -0.60 -1.02 -0.08 0.09 0.01 -2.29 -3.73 -0.44 0.08
H 0.17 -1.15 -1.02 0.04 -0.09 -0.06 -1.26 2.66 1.72 0.20
H 0.30 1.51 0.71 0.03 0.02 0.04 0.16 -0.46 -0.75 0.02
H 0.78 1.35 -1.01 0.13 -0.07 0.03 -0.63 0.61 -0.09 0.06
H 2.55 0.01 -0.56 0.12 0.08 -0.03 -1.86 0.28 1.56 0.12
H 2.60 1.08 0.59 0.06 -0.02 -0.01 -0.69 0.68 0.47 0.03
H 1.17 -0.78 1.40 -0.05 0.04 0.00 -2.22 -1.97 0.92 -0.02

Sum of the work: 3.19 eV. Energy above the relaxed shape: 3.37 eV